Computed vibrations (gas phase, harmonic):

CC(=O)[C@@]1(CN2COC[C@H](F)C2)CCCS[C@H]1O, C12H20FNO3S:

Harmonic vibrations (cm^-1): 39, 48, 68, 71, 121, 127, 131, 154, 175, 188, 220, 246, 259, 272, 315, 322, 328, 351, 362, 404, 420, 439, 457, 483, 494, 518, 540, 583, 607, 663, 687, 725, 769, 816, 825, 847, 860, 878, 910, 922, 943, 951, 978, 982, 995, 1025, 1042, 1045, 1068, 1077, 1081, 1104, 1115, 1138, 1154, 1186, 1202, 1215, 1228, 1247, 1270, 1292, 1312, 1318, 1323, 1332, 1354, 1362, 1368, 1375, 1380, 1385, 1387, 1393, 1400, 1412, 1419, 1429, 1468, 1473, 1473, 1485, 1486, 1487, 1501, 1504, 1523, 1756, 2978, 2992, 3026, 3032, 3046, 3047, 3052, 3057, 3057, 3076, 3079, 3096, 3107, 3117, 3120, 3127, 3138, 3157, 3162, 3824
Zero-point energy: 846 kJ/mol
Entropy at 298.15 K (vibrations below 60 cm^-1 counted as 60): 560.3 J/(mol K)
Rotational constants (GHz): 0.576, 0.293, 0.238

O=C(S)/C=C\[C@@H](O)c1ccc([N+](=O)[O-])cc1, C10H9NO4S:

Harmonic vibrations (cm^-1): 20, 27, 50, 59, 79, 122, 164, 188, 214, 264, 285, 326, 368, 379, 408, 416, 462, 485, 518, 531, 540, 574, 638, 669, 688, 713, 758, 779, 806, 853, 861, 874, 878, 910, 986, 998, 1004, 1030, 1035, 1081, 1104, 1128, 1135, 1196, 1227, 1233, 1250, 1323, 1332, 1352, 1387, 1422, 1440, 1446, 1537, 1586, 1654, 1656, 1663, 1714, 2711, 3016, 3163, 3175, 3188, 3226, 3237, 3238, 3755
Zero-point energy: 470 kJ/mol
Entropy at 298.15 K (vibrations below 60 cm^-1 counted as 60): 515.2 J/(mol K)
Rotational constants (GHz): 1.736, 0.159, 0.150

C#C[C@@H]1CC[C@@](F)([C@@](C)(COC)C(C)(C)C)[C@@H](C(=O)OC)C1, C18H29FO3:

Harmonic vibrations (cm^-1): 28, 51, 55, 67, 90, 100, 122, 135, 142, 155, 161, 173, 195, 204, 224, 228, 231, 244, 256, 268, 278, 288, 295, 309, 313, 341, 344, 354, 366, 372, 392, 415, 422, 431, 446, 468, 487, 512, 542, 555, 573, 637, 644, 648, 727, 734, 760, 794, 812, 859, 874, 922, 936, 941, 948, 950, 962, 973, 979, 984, 996, 1010, 1041, 1049, 1054, 1068, 1081, 1121, 1124, 1132, 1154, 1176, 1182, 1185, 1190, 1196, 1205, 1216, 1229, 1235, 1246, 1255, 1262, 1277, 1291, 1304, 1331, 1336, 1349, 1373, 1389, 1405, 1406, 1408, 1413, 1425, 1433, 1448, 1471, 1478, 1481, 1489, 1490, 1491, 1496, 1498, 1500, 1503, 1506, 1507, 1511, 1517, 1517, 1524, 1532, 1536, 1781, 2170, 2989, 3010, 3031, 3040, 3041, 3046, 3047, 3056, 3064, 3066, 3074, 3081, 3099, 3101, 3109, 3111, 3117, 3118, 3133, 3136, 3143, 3148, 3148, 3156, 3157, 3167, 3178, 3182, 3463
Zero-point energy: 1172 kJ/mol
Entropy at 298.15 K (vibrations below 60 cm^-1 counted as 60): 668.6 J/(mol K)
Rotational constants (GHz): 0.368, 0.225, 0.211